**Conformers (computed, gas phase, atoms numbered as in the SMILES, hydrogens last, ±0.4 kJ/mol)**

**C[C@@H]1[C@@H](/C=N/O)[C@H](O)CO[C@H]2CCC[C@@]21P(C)C**

conformer: shape | energy above the lowest (kJ/mol)
- 1: C2-C3-C4-N5 95°; C4-N5-O6-H25 180°; C3-C7-O8-H27 65°; C14-C15-P16-C17 -78°; hydrogen bond O8-H···N5 2.09 Å | 0.0
- 2: C2-C3-C4-N5 -132°; C4-N5-O6-H25 -179°; C3-C7-O8-H27 18°; C14-C15-P16-C17 -77° | 1.2
- 3: C2-C3-C4-N5 -115°; C4-N5-O6-H25 180°; C3-C7-O8-H27 -35°; C14-C15-P16-C17 68° | 7.2
- 4: C2-C3-C4-N5 92°; C4-N5-O6-H25 179°; C3-C7-O8-H27 68°; C14-C15-P16-C17 -39°; hydrogen bond O8-H···N5 2.17 Å | 11.5

**C[C@@H]1[C@@H](/C=N\O)[C@@H](O)CO[C@@H]2CCC[C@]12P(C)C**

- 1: C2-C3-C4-N5 -104°; C4-N5-O6-H25 -179°; C3-C7-O8-H27 86°; C14-C15-P16-C17 57° | 0.0
- 2: C2-C3-C4-N5 71°; C4-N5-O6-H25 -180°; C3-C7-O8-H27 -60°; C14-C15-P16-C17 35°; hydrogen bond O8-H···O6 1.94 Å | 4.9
- 3: C2-C3-C4-N5 69°; C4-N5-O6-H25 179°; C3-C7-O8-H27 -58°; C14-C15-P16-C17 176°; hydrogen bond O8-H···O6 1.94 Å | 6.0
- 4: C2-C3-C4-N5 -152°; C4-N5-O6-H25 178°; C3-C7-O8-H27 -163°; C14-C15-P16-C17 36° | 9.7
- 5: C2-C3-C4-N5 -157°; C4-N5-O6-H25 178°; C3-C7-O8-H27 -78°; C14-C15-P16-C17 -85° | 10.6